Conformers, calculated (isolated molecules, atoms numbered as in the SMILES, hydrogens last, machine-learned potential, ±0.1 kcal/mol)

O=C1CC[C@@H](S)C[C@H]1O

conformer: shape | energy above the lowest (kcal/mol)
1: C4-C5-S6-H15 65°; C7-C8-O9-H19 125°; hydrogen bond O9-H···O1 2.03 Å | 0.00
2: C4-C5-S6-H15 -59°; C7-C8-O9-H19 125°; hydrogen bond O9-H···O1 2.03 Å | 0.27
3: C4-C5-S6-H15 179°; C7-C8-O9-H19 125°; hydrogen bond O9-H···O1 2.03 Å | 0.31
4: C4-C5-S6-H15 -65°; C7-C8-O9-H19 131°; hydrogen bond O9-H···O1 2.04 Å | 3.83
5: C4-C5-S6-H15 70°; C7-C8-O9-H19 131°; hydrogen bond O9-H···O1 2.05 Å | 4.57

C[C@@H](CNc1cc2c(cn1)COCN2)N1COC[C@H]2CCC[C@H]21

1: C1-C2-C3-N4 -179°; C2-C3-N4-C5 180°; C3-N4-C5-C6 167°; C1-C2-N15-C16 80°; C2 on N15 axial; C20 on C19 equatorial; C22 on C23 axial | 0.00
2: C1-C2-C3-N4 176°; C2-C3-N4-C5 -163°; C3-N4-C5-C6 162°; C1-C2-N15-C16 76°; C2 on N15 axial; C20 on C19 equatorial; C22 on C23 axial; hydrogen bond N4-H···N15 2.21 Å | 0.67
3: C1-C2-C3-N4 -161°; C2-C3-N4-C5 -178°; C3-N4-C5-C6 167°; C1-C2-N15-C16 -149°; C2 on N15 axial; C20 on C19 equatorial; C22 on C23 axial; hydrogen bond N4-H···O17 2.01 Å | 1.30
4: C1-C2-C3-N4 -65°; C2-C3-N4-C5 -71°; C3-N4-C5-C6 167°; C1-C2-N15-C16 -63°; C2 on N15 axial; C20 on C19 equatorial; C22 on C23 axial | 2.77
5: C1-C2-C3-N4 -62°; C2-C3-N4-C5 -174°; C3-N4-C5-C6 -19°; C1-C2-N15-C16 -70°; C2 on N15 axial; C20 on C19 equatorial; C22 on C23 axial | 4.05

CN(C)c1cccc(C(=O)O)c1

1: C1-N2-C4-C5 165°; C7-C8-C9-O10 -179°; C8-C9-O11-H22 -180° | 0.00
2: C1-N2-C4-C5 -165°; C7-C8-C9-O10 -1°; C8-C9-O11-H22 -180° | 0.29
3: C1-N2-C4-C5 46°; C7-C8-C9-O10 0°; C8-C9-O11-H22 -180° | 0.73

NC(=O)CC(=C=O)C=O

1: H10-N1-C2-O3 -178°; N1-C2-C4-C5 180°; C2-C4-C5-C6 0°; C4-C5-C8-O9 0° | 0.00
2: H10-N1-C2-O3 -7°; N1-C2-C4-C5 -77°; C2-C4-C5-C6 -98°; C4-C5-C8-O9 -2°; hydrogen bond N1-H···O9 2.13 Å | 0.81
3: H10-N1-C2-O3 1°; N1-C2-C4-C5 -161°; C2-C4-C5-C6 111°; C4-C5-C8-O9 178° | 6.61

CC[C@@H](Cc1ccco1)C(=O)O

1: C1-C2-C3-C4 -62°; C2-C3-C4-C5 -56°; C3-C4-C5-C6 118°; C2-C3-C10-O11 -117°; C3-C10-O12-H24 -179° | 0.00
2: C1-C2-C3-C4 -60°; C2-C3-C4-C5 -167°; C3-C4-C5-C6 -98°; C2-C3-C10-O11 -101°; C3-C10-O12-H24 -178° | 0.41
3: C1-C2-C3-C4 -180°; C2-C3-C4-C5 -179°; C3-C4-C5-C6 -108°; C2-C3-C10-O11 111°; C3-C10-O12-H24 179° | 0.56
4: C1-C2-C3-C4 177°; C2-C3-C4-C5 -175°; C3-C4-C5-C6 102°; C2-C3-C10-O11 -52°; C3-C10-O12-H24 178° | 0.82
5: C1-C2-C3-C4 167°; C2-C3-C4-C5 61°; C3-C4-C5-C6 94°; C2-C3-C10-O11 -11°; C3-C10-O12-H24 179° | 0.99

COC(=O)[C@@H](C)c1ccccc1Br

1: C1-O2-C3-O4 -2°; O2-C3-C5-C6 155°; C3-C5-C7-C8 -42° | 0.00
2: C1-O2-C3-O4 -4°; O2-C3-C5-C6 -167°; C3-C5-C7-C8 128° | 0.78
3: C1-O2-C3-O4 -1°; O2-C3-C5-C6 84°; C3-C5-C7-C8 -110° | 0.86
4: C1-O2-C3-O4 -1°; O2-C3-C5-C6 111°; C3-C5-C7-C8 -91° | 1.52
5: C1-O2-C3-O4 2°; O2-C3-C5-C6 16°; C3-C5-C7-C8 123° | 1.95